# Enthalpies of homolysis, computed (isolated molecules, 298.15 K, ±0.5 kcal/mol)

## N#CCNC(=O)C(N)F

bond	radicals formed	enthalpy of homolysis (kcal/mol)
C-C	[C]#N + [CH2]NC(=O)C(N)F	109.6
C-N	[CH2]C#N + [NH]C(=O)C(N)F	86.5
C-N	N#CC[NH] + NC(F)[C]=O	98.3
C-C	N#CCN[C]=O + N[CH]F	86.9
C-N	N#CCNC(=O)[CH]F + [NH2]	88.5
C-F	N#CCNC(=O)[CH]N + [F]	103.2
C-H	N#C[CH]NC(=O)C(N)F + [H]	85.0
N-H	N#CC[N]C(=O)C(N)F + [H]	109.9
C-H	N#CCNC(=O)[C](N)F + [H]	87.7
N-H	N#CCNC(=O)C([NH])F + [H]	102.6

## N#Cc1ccc(Br)s1

bond	radicals formed	enthalpy of homolysis (kcal/mol)
C-C	[C]#N + Brc1cc[c]s1	136.3
C-Br	N#Cc1cc[c]s1 + [Br]	83.1
C-H	N#Cc1[c]cc(Br)s1 + [H]	117.0
C-H	N#Cc1c[c]c(Br)s1 + [H]	117.6

## CC(=O)OCC(O)CF

bond	radicals formed	enthalpy of homolysis (kcal/mol)
C-C	[CH3] + O=[C]OCC(O)CF	95.9
C-O	C[C]=O + [O]CC(O)CF	100.4
C-O	CC([O])=O + [CH2]C(O)CF	89.5
C-C	[CH2]OC(C)=O + O[CH]CF	86.6
C-O	CC(=O)OC[CH]CF + [OH]	98.1
C-C	CC(=O)OC[CH]O + [CH2]F	84.8
C-F	[CH2]C(O)COC(C)=O + [F]	113.4
C-H	[CH2]C(=O)OCC(O)CF + [H]	98.6
C-H	CC(=O)O[CH]C(O)CF + [H]	100.5
C-H	CC(=O)OC[C](O)CF + [H]	91.2
O-H	CC(=O)OCC([O])CF + [H]	109.2
C-H	CC(=O)OCC(O)[CH]F + [H]	100.8

## CC(=O)N(C)CO

bond	radicals formed	enthalpy of homolysis (kcal/mol)
C-C	[CH3] + CN([C]=O)CO	87.8
C-N	C[C]=O + C[N]CO	92.1
C-N	CC(=O)[N]CO + [CH3]	89.8
C-N	C[N]C(C)=O + [CH2]O	91.8
C-O	[CH2]N(C)C(C)=O + [OH]	91.1
C-H	[CH2]C(=O)N(C)CO + [H]	98.9
C-H	[CH2]N(CO)C(C)=O + [H]	92.6
C-H	CC(=O)N(C)[CH]O + [H]	92.5
O-H	CC(=O)N(C)C[O] + [H]	107.2

## COc1c[nH]c(N)n1

bond	radicals formed	enthalpy of homolysis (kcal/mol)
C-O	[CH3] + Nc1nc([O])c[nH]1	53.8
C-O	C[O] + Nc1n[c]c[nH]1	106.2
C-N	COc1c[nH][c]n1 + [NH2]	109.9
C-H	[CH2]Oc1c[nH]c(N)n1 + [H]	97.3
C-H	COc1[c][nH]c(N)n1 + [H]	111.1
N-H	COC1=C[N]C(N)=N1 + [H]	71.8
N-H	COc1c[nH]c([NH])n1 + [H]	78.0

## c1cc(C2CCC2)no1

bond	radicals formed	enthalpy of homolysis (kcal/mol)
C-C	[c]1ccon1 + [CH]1CCC1	110.4
C-H	[c]1cc(C2CCC2)no1 + [H]	118.1
C-H	[c]1conc1C1CCC1 + [H]	120.9
C-H	c1cc([C]2CCC2)no1 + [H]	90.1
C-H	[CH]1CCC1c1ccon1 + [H]	100.7
C-H	[CH]1CC(c2ccon2)C1 + [H]	100.3

## CC(O)CN[N+](=O)[O-]

bond	radicals formed	enthalpy of homolysis (kcal/mol)
C-C	[CH3] + O=[N+]([O-])NC[CH]O	87.3
C-O	C[CH]CN[N+](=O)[O-] + [OH]	97.7
C-C	C[CH]O + [CH2]N[N+](=O)[O-]	82.8
C-N	[CH2]C(C)O + [NH][N+](=O)[O-]	93.5
C-H	[CH2]C(O)CN[N+](=O)[O-] + [H]	102.2
C-H	C[C](O)CN[N+](=O)[O-] + [H]	94.7
O-H	CC([O])CN[N+](=O)[O-] + [H]	106.8
C-H	CC(O)[CH]N[N+](=O)[O-] + [H]	94.8
N-H	CC(O)C[N][N+](=O)[O-] + [H]	101.6
N-N	CC(O)C[NH] + O=[N+][O-]	50.3

## CCC(C)(C)CCl

bond	radicals formed	enthalpy of homolysis (kcal/mol)
C-C	[CH3] + [CH2]C(C)(C)CCl	89.4
C-C	[CH2]C + C[C](C)CCl	83.8
C-C	CC[C](C)CCl + [CH3]	85.2
C-C	CC[C](C)C + [CH2]Cl	86.6
C-Cl	[CH2]C(C)(C)CC + [Cl]	86.5
C-H	[CH2]CC(C)(C)CCl + [H]	100.7
C-H	C[CH]C(C)(C)CCl + [H]	99.1
C-H	[CH2]C(C)(CC)CCl + [H]	102.1
C-H	CCC(C)(C)[CH]Cl + [H]	97.8